## House cut from zinc oxide, Zn15O15, heated, 1.5 ps at each temperature, calculated

| temperature (K) | bonds left from before heating | pieces | outcome |
| --- | --- | --- | --- |
| 300 | 100% | 1 | bends but holds |
| 700 | 94% | 1 | bends but holds |
| 1100 | 90% | 1 | bends but holds |
| 1600 | 90% | 1 | bends but holds |
| 2200 | 86% | 1 | bends but holds |

Relaxed (Å):
Zn 0.14 -2.85 4.47
Zn -0.67 0.43 1.88
Zn -0.46 2.91 4.93
O 0.61 -3.48 2.74
O -0.75 -0.92 0.51
O -0.96 -1.46 5.25
O -0.88 1.63 3.32
O -1.29 2.66 6.53
Zn -0.22 -2.21 1.73
Zn -0.07 -1.76 6.92
Zn -0.12 0.10 4.51
Zn 0.61 2.67 2.34
Zn -0.42 1.27 7.24
O 1.06 -3.14 6.18
O 0.78 -0.71 2.97
O 0.39 -0.24 7.98
O 1.06 1.41 1.02
O 1.18 1.13 5.69
O 1.08 3.55 3.90
Zn 2.77 -2.60 5.72
Zn 1.07 -0.40 0.12
Zn 2.04 -0.03 7.02
Zn 2.26 2.17 4.49
O 3.48 -2.27 3.97
O 2.56 -1.20 0.93
O 3.53 -0.92 6.42
O 3.48 1.08 3.56
Zn 2.29 -2.35 2.51
Zn 3.81 -0.47 4.57
Zn 2.41 0.33 2.16